Binding of pairs of molecules (computed, gas phase, best geometry found, against the relaxed molecules far apart, from a machine-learned potential, ±0.1 kcal/mol):

{"pair": "O=C(CO)CF with COC", "energy_gained_on_contact_kcal_per_mol": 6.3}
{"pair": "COC with O=CC=O", "energy_gained_on_contact_kcal_per_mol": 6.6}